# Calculated bond lengths and angles (gas phase, atoms numbered as in the SMILES, hydrogens last)

## CN[C@@H]1CCC[C@@]2([N+](=O)[O-])CCO[C@H]12

| bond | length (Å) |
| --- | --- |
| C1-N2 | 1.454 |
| N2-C3 | 1.450 |
| C3-C4 | 1.537 |
| C4-C5 | 1.531 |
| C5-C6 | 1.535 |
| C6-C7 | 1.517 |
| C7-N8 | 1.527 |
| N8=O9 | 1.218 |
| N8-O10 | 1.222 |
| C7-C11 | 1.531 |
| C11-C12 | 1.548 |
| C12-O13 | 1.435 |
| O13-C14 | 1.403 |
| C14-C3 | 1.509 |
| C14-C7 | 1.533 |

| angle | value (degrees) |
| --- | --- |
| C1-N2-C3 | 113.4 |
| N2-C3-C4 | 112.1 |
| N2-C3-C14 | 110.6 |
| C4-C3-C14 | 105.6 |
| C3-C4-C5 | 113.3 |
| C4-C5-C6 | 113.3 |
| C5-C6-C7 | 110.5 |
| C6-C7-N8 | 109.9 |
| C6-C7-C11 | 120.6 |
| C6-C7-C14 | 108.5 |
| N8-C7-C11 | 105.4 |
| N8-C7-C14 | 113.5 |
| C11-C7-C14 | 98.8 |
| C7-N8-O9 | 118.4 |

## CN[C@@H]1CCC[C@]2([N+](=O)[O-])CCO[C@@H]12

| bond | length (Å) |
| --- | --- |
| C1-N2 | 1.456 |
| N2-C3 | 1.456 |
| C3-C4 | 1.535 |
| C4-C5 | 1.532 |
| C5-C6 | 1.533 |
| C6-C7 | 1.516 |
| C7-N8 | 1.530 |
| N8=O9 | 1.219 |
| N8-O10 | 1.223 |
| C7-C11 | 1.526 |
| C11-C12 | 1.539 |
| C12-O13 | 1.435 |
| O13-C14 | 1.413 |
| C14-C3 | 1.510 |
| C14-C7 | 1.520 |

| angle | value (degrees) |
| --- | --- |
| C1-N2-C3 | 112.9 |
| N2-C3-C4 | 111.3 |
| N2-C3-C14 | 108.4 |
| C4-C3-C14 | 105.9 |
| C3-C4-C5 | 113.1 |
| C4-C5-C6 | 112.8 |
| C5-C6-C7 | 108.4 |
| C6-C7-N8 | 107.7 |
| C6-C7-C11 | 121.4 |
| C6-C7-C14 | 109.5 |
| N8-C7-C11 | 105.3 |
| N8-C7-C14 | 113.4 |
| C11-C7-C14 | 99.4 |
| C7-N8-O9 | 119.7 |

## CN[C@@H]1CCC[C@@H]2[C@@H](/N=C\c3ccccc3)[C@@H](NN)CN(C)[C@H]21

| bond | length (Å) |
| --- | --- |
| C1-N2 | 1.454 |
| N2-C3 | 1.467 |
| C3-C4 | 1.533 |
| C4-C5 | 1.517 |
| C5-C6 | 1.518 |
| C6-C7 | 1.522 |
| C7-C8 | 1.534 |
| C8-N9 | 1.451 |
| N9=C10 | 1.273 |
| C10-C11 | 1.486 |
| C11:C12 | 1.398 |
| C12:C13 | 1.389 |
| C13:C14 | 1.391 |
| C14:C15 | 1.391 |
| C15:C16 | 1.390 |
| C8-C17 | 1.530 |
| C17-N18 | 1.457 |
| N18-N19 | 1.433 |
| C17-C20 | 1.523 |
| C20-N21 | 1.457 |
| N21-C22 | 1.457 |
| N21-C23 | 1.471 |
| C23-C3 | 1.536 |
| C23-C7 | 1.542 |
| C16:C11 | 1.397 |

| angle | value (degrees) |
| --- | --- |
| C1-N2-C3 | 113.6 |
| N2-C3-C4 | 109.4 |
| N2-C3-C23 | 111.0 |
| C4-C3-C23 | 112.1 |
| C3-C4-C5 | 114.5 |
| C4-C5-C6 | 108.9 |
| C5-C6-C7 | 110.3 |
| C6-C7-C8 | 110.6 |
| C6-C7-C23 | 113.0 |
| C8-C7-C23 | 110.2 |
| C7-C8-N9 | 108.9 |
| C7-C8-C17 | 110.9 |
| N9-C8-C17 | 111.2 |
| C8-N9-C10 | 121.4 |

## CN[C@@H]1CCC[C@@H]2[C@H](/N=C/c3ccccc3)[C@H](NN)CN(C)[C@H]21

| bond | length (Å) |
| --- | --- |
| C1-N2 | 1.459 |
| N2-C3 | 1.462 |
| C3-C4 | 1.523 |
| C4-C5 | 1.523 |
| C5-C6 | 1.523 |
| C6-C7 | 1.525 |
| C7-C8 | 1.538 |
| C8-N9 | 1.450 |
| N9=C10 | 1.270 |
| C10-C11 | 1.469 |
| C11:C12 | 1.394 |
| C12:C13 | 1.391 |
| C13:C14 | 1.389 |
| C14:C15 | 1.395 |
| C15:C16 | 1.386 |
| C8-C17 | 1.530 |
| C17-N18 | 1.456 |
| N18-N19 | 1.425 |
| C17-C20 | 1.528 |
| C20-N21 | 1.458 |
| N21-C22 | 1.456 |
| N21-C23 | 1.468 |
| C23-C3 | 1.534 |
| C23-C7 | 1.538 |
| C16:C11 | 1.398 |

| angle | value (degrees) |
| --- | --- |
| C1-N2-C3 | 115.2 |
| N2-C3-C4 | 111.3 |
| N2-C3-C23 | 114.2 |
| C4-C3-C23 | 110.5 |
| C3-C4-C5 | 111.0 |
| C4-C5-C6 | 110.3 |
| C5-C6-C7 | 111.3 |
| C6-C7-C8 | 111.6 |
| C6-C7-C23 | 111.3 |
| C8-C7-C23 | 110.3 |
| C7-C8-N9 | 109.6 |
| C7-C8-C17 | 109.4 |
| N9-C8-C17 | 109.8 |
| C8-N9-C10 | 117.7 |

## CN[C@@H]1CCC[C@@H]2[C@H](/N=C\c3ccccc3)[C@@H](NN)CN(C)[C@@H]21

| bond | length (Å) |
| --- | --- |
| C1-N2 | 1.456 |
| N2-C3 | 1.461 |
| C3-C4 | 1.523 |
| C4-C5 | 1.526 |
| C5-C6 | 1.525 |
| C6-C7 | 1.530 |
| C7-C8 | 1.532 |
| C8-N9 | 1.453 |
| N9=C10 | 1.276 |
| C10-C11 | 1.487 |
| C11:C12 | 1.397 |
| C12:C13 | 1.389 |
| C13:C14 | 1.391 |
| C14:C15 | 1.391 |
| C15:C16 | 1.391 |
| C8-C17 | 1.521 |
| C17-N18 | 1.461 |
| N18-N19 | 1.429 |
| C17-C20 | 1.518 |
| C20-N21 | 1.458 |
| N21-C22 | 1.455 |
| N21-C23 | 1.466 |
| C23-C3 | 1.537 |
| C23-C7 | 1.540 |
| C16:C11 | 1.398 |

| angle | value (degrees) |
| --- | --- |
| C1-N2-C3 | 112.4 |
| N2-C3-C4 | 112.3 |
| N2-C3-C23 | 113.9 |
| C4-C3-C23 | 110.6 |
| C3-C4-C5 | 109.5 |
| C4-C5-C6 | 111.4 |
| C5-C6-C7 | 111.4 |
| C6-C7-C8 | 114.3 |
| C6-C7-C23 | 110.9 |
| C8-C7-C23 | 109.3 |
| C7-C8-N9 | 109.9 |
| C7-C8-C17 | 109.8 |
| N9-C8-C17 | 110.0 |
| C8-N9-C10 | 120.9 |

## CN[C@@H]1CCC[C@@H]2C[C@@H]([C@@H](O)n3cnnn3)C[C@H]21

| bond | length (Å) |
| --- | --- |
| C1-N2 | 1.456 |
| N2-C3 | 1.458 |
| C3-C4 | 1.536 |
| C4-C5 | 1.530 |
| C5-C6 | 1.529 |
| C6-C7 | 1.515 |
| C7-C8 | 1.525 |
| C8-C9 | 1.552 |
| C9-C10 | 1.526 |
| C10-O11 | 1.392 |
| C10-N12 | 1.469 |
| N12:C13 | 1.339 |
| C13:N14 | 1.314 |
| N14:N15 | 1.357 |
| N15:N16 | 1.292 |
| C9-C17 | 1.548 |
| C17-C18 | 1.524 |
| C18-C3 | 1.516 |
| C18-C7 | 1.526 |
| N16:N12 | 1.343 |

| angle | value (degrees) |
| --- | --- |
| C1-N2-C3 | 114.4 |
| N2-C3-C4 | 115.0 |
| N2-C3-C18 | 110.0 |
| C4-C3-C18 | 108.4 |
| C3-C4-C5 | 112.7 |
| C4-C5-C6 | 112.0 |
| C5-C6-C7 | 109.0 |
| C6-C7-C8 | 118.3 |
| C6-C7-C18 | 111.7 |
| C8-C7-C18 | 102.5 |
| C7-C8-C9 | 104.4 |
| C8-C9-C10 | 114.9 |
| C8-C9-C17 | 105.9 |
| C10-C9-C17 | 112.6 |